Calculated vibrations (isolated molecules, harmonic)

C=C/C=C(\C=O)CO, C6H8O2:

Vibrational wavenumbers, cm⁻¹: 77, 121, 161, 183, 192, 256, 315, 390, 443, 491, 533, 664, 714, 848, 930, 948, 956, 1002, 1018, 1020, 1077, 1165, 1218, 1266, 1328, 1378, 1380, 1431, 1436, 1466, 1502, 1636, 1689, 1716, 2993, 3022, 3110, 3137, 3151, 3194, 3250, 3804
Zero-point energy: 80.9 kcal/mol
Entropy at 298.15 K (vibrations below 60 cm^-1 counted as 60): 379.9 J/(mol K)
Rotational constants (GHz): 3.892, 1.145, 0.925

CS(=O)(=O)c1cccc(C#C[C@H]2C[C@H]3CS[C@H](C=O)C[C@H]3N2)c1, C17H19NO3S2:

Vibrational wavenumbers, cm⁻¹: 2, 17, 26, 31, 50, 66, 92, 109, 116, 148, 165, 187, 193, 221, 257, 264, 282, 304, 312, 315, 323, 342, 360, 365, 408, 434, 444, 491, 509, 521, 543, 557, 578, 600, 616, 655, 671, 693, 699, 711, 752, 768, 782, 807, 816, 842, 873, 893, 908, 932, 945, 946, 975, 977, 993, 1004, 1011, 1013, 1028, 1045, 1068, 1080, 1096, 1106, 1118, 1126, 1149, 1173, 1185, 1187, 1203, 1242, 1258, 1273, 1274, 1280, 1299, 1307, 1314, 1334, 1338, 1351, 1352, 1354, 1370, 1380, 1395, 1405, 1414, 1445, 1454, 1459, 1463, 1472, 1480, 1510, 1511, 1614, 1642, 1767, 2286, 2947, 3030, 3038, 3045, 3051, 3052, 3060, 3071, 3082, 3103, 3104, 3124, 3166, 3176, 3192, 3204, 3209, 3215, 3542
Zero-point energy: 210.0 kcal/mol
Entropy at 298.15 K (vibrations below 60 cm^-1 counted as 60): 643.7 J/(mol K)
Rotational constants (GHz): 0.532, 0.076, 0.074

CN1S[C@H](N(C)c2nnc[nH]2)[C@H](B(O)O)[C@H]1B(O)O, C7H15B2N5O4S:

Vibrational wavenumbers, cm⁻¹: 24, 31, 46, 75, 104, 108, 115, 125, 140, 156, 180, 185, 218, 227, 248, 279, 301, 319, 331, 374, 391, 417, 473, 478, 493, 508, 530, 540, 561, 597, 622, 642, 663, 666, 710, 734, 740, 774, 789, 823, 838, 868, 928, 958, 970, 1005, 1023, 1032, 1036, 1045, 1056, 1080, 1105, 1109, 1134, 1150, 1153, 1157, 1189, 1202, 1211, 1229, 1264, 1279, 1292, 1352, 1379, 1384, 1413, 1430, 1439, 1440, 1449, 1456, 1467, 1500, 1506, 1510, 1515, 1556, 1624, 3001, 3017, 3018, 3033, 3084, 3094, 3132, 3142, 3144, 3278, 3614, 3682, 3845, 3850, 3864
Zero-point energy: 166.2 kcal/mol
Entropy at 298.15 K (vibrations below 60 cm^-1 counted as 60): 589.1 J/(mol K)
Rotational constants (GHz): 0.649, 0.236, 0.202

CN1S[C@H](N(C)c2nnc[nH]2)[C@H](B(O)O)[C@@H]1B(O)O, C7H15B2N5O4S:

Vibrational wavenumbers, cm⁻¹: 28, 48, 69, 73, 95, 100, 116, 118, 154, 168, 177, 207, 224, 240, 251, 289, 320, 329, 338, 358, 383, 434, 449, 451, 499, 506, 532, 543, 595, 604, 626, 661, 663, 672, 736, 741, 745, 766, 813, 833, 856, 870, 921, 964, 971, 995, 1025, 1033, 1042, 1043, 1078, 1095, 1105, 1112, 1142, 1152, 1157, 1164, 1173, 1198, 1230, 1237, 1269, 1286, 1294, 1307, 1374, 1392, 1412, 1435, 1443, 1449, 1452, 1458, 1470, 1497, 1505, 1507, 1531, 1560, 1645, 2976, 3001, 3007, 3044, 3073, 3094, 3105, 3139, 3179, 3279, 3501, 3687, 3724, 3848, 3852
Zero-point energy: 166.3 kcal/mol
Entropy at 298.15 K (vibrations below 60 cm^-1 counted as 60): 585.4 J/(mol K)
Rotational constants (GHz): 0.537, 0.266, 0.245